Conformers, calculated (isolated molecules, atoms numbered as in the SMILES, hydrogens last, ±0.004 eV):

CC(=O)N1CC[C@@H](F)[C@H]1NC(=O)Nc1ccccc1

conformer: shape, relative energy (eV)
1: C1-C2-N4-C5 -15°; C7-C9-N10-C11 -123°; C9-N10-C11-O12 147°; N10-C11-N13-C14 179°; C11-N13-C14-C15 165°; hydrogen bond N13-H···O3 1.83 Å, 0.000
2: C1-C2-N4-C5 -2°; C7-C9-N10-C11 -138°; C9-N10-C11-O12 152°; N10-C11-N13-C14 -179°; C11-N13-C14-C15 172°; hydrogen bond N13-H···O3 1.84 Å, 0.038
3: C1-C2-N4-C5 173°; C7-C9-N10-C11 -117°; C9-N10-C11-O12 -7°; N10-C11-N13-C14 178°; C11-N13-C14-C15 -167°, 0.109
4: C1-C2-N4-C5 -2°; C7-C9-N10-C11 -67°; C9-N10-C11-O12 11°; N10-C11-N13-C14 179°; C11-N13-C14-C15 171°; hydrogen bond N10-H···O3 2.01 Å, 0.138

NC(=O)c1cccc(CCC2CC2)c1

1: H15-N1-C2-O3 -160°; N1-C2-C4-C5 22°; C7-C8-C9-C10 80°; C8-C9-C10-C11 62°; C9-C10-C11-C12 81°, 0.000
2: H15-N1-C2-O3 159°; N1-C2-C4-C5 -21°; C7-C8-C9-C10 -100°; C8-C9-C10-C11 63°; C9-C10-C11-C12 81°, 0.004
3: H15-N1-C2-O3 -160°; N1-C2-C4-C5 19°; C7-C8-C9-C10 -77°; C8-C9-C10-C11 -62°; C9-C10-C11-C12 -152°, 0.007
4: H15-N1-C2-O3 -10°; N1-C2-C4-C5 -161°; C7-C8-C9-C10 79°; C8-C9-C10-C11 62°; C9-C10-C11-C12 81°, 0.007
5: H15-N1-C2-O3 -10°; N1-C2-C4-C5 20°; C7-C8-C9-C10 89°; C8-C9-C10-C11 180°; C9-C10-C11-C12 -153°, 0.010

O=C(CCF)[C@@H](O)C(F)(F)F

1: O1-C2-C3-C4 72°; C2-C3-C4-F5 64°; O1-C2-C6-O7 -7°; C2-C6-O7-H17 9°; C2-C6-C8-F9 -52°; hydrogen bond O7-H···O1 1.98 Å, 0.000
2: O1-C2-C3-C4 9°; C2-C3-C4-F5 179°; O1-C2-C6-O7 0°; C2-C6-O7-H17 4°; C2-C6-C8-F9 -171°; hydrogen bond O7-H···O1 1.96 Å, 0.000
3: O1-C2-C3-C4 -24°; C2-C3-C4-F5 -71°; O1-C2-C6-O7 -12°; C2-C6-O7-H17 15°; C2-C6-C8-F9 67°; hydrogen bond O7-H···O1 1.98 Å, 0.024
4: O1-C2-C3-C4 -74°; C2-C3-C4-F5 -61°; O1-C2-C6-O7 150°; C2-C6-O7-H17 -46°; C2-C6-C8-F9 -59°, 0.112

CC(=O)[C@@H](O)Cl

1: C1-C2-C4-O5 167°; C2-C4-O5-H11 22°; hydrogen bond O5-H···O3 2.03 Å, 0.000
2: C1-C2-C4-O5 -40°; C2-C4-O5-H11 -177°, 0.146
3: C1-C2-C4-O5 -44°; C2-C4-O5-H11 64°, 0.191
4: C1-C2-C4-O5 55°; C2-C4-O5-H11 70°, 0.288

C[C@@H]1COC(=O)[C@@H]1S(C)(=O)=O

1: C5-C7-S8-C9 58°, 0.000
2: C5-C7-S8-C9 67°, 0.073
3: C5-C7-S8-C9 -37°, 0.149
4: C5-C7-S8-C9 165°, 0.239

O=CN1CC[C@@H](F)CC1=O

1: O1-C2-N3-C4 2°, 0.000
2: O1-C2-N3-C4 1°, 0.087